# Reaction enthalpies from bond strengths (calculated, isolated molecules, 298.15 K, bond dissociation enthalpies in kJ/mol, from a machine-learned potential, ±2 kJ/mol)

C=CC1CCCC1=O + bromine (BrBr) → C=CBr + O=C1CCCC1Br; broken C-C in C=CC1CCCC1=O 385.0, Br-Br in bromine (BrBr) 192.5; formed C-Br in C=CBr 333.9, C-Br in O=C1CCCC1Br 255.2; ΔH 577.5 - 589.1 = -11.6 kJ/mol